# Calculated effects of one substituent (isolated molecules, 298.15 K, ±0.5 kcal/mol)

## Bond dissociation enthalpy

{"substituent": "chloromethyl", "molecule": "O=C(CCCl)C(O)S", "product": "O=C(CCCl)[C](O)S + [H]", "bond_dissociation_enthalpy_kcal_per_mol": 79.8}
{"substituent": "phenyl", "molecule": "O=C(Cc1ccccc1)C(O)S", "product": "O=C(Cc1ccccc1)[C](O)S + [H]", "bond_dissociation_enthalpy_kcal_per_mol": 82.2}
{"substituent": "methyl", "molecule": "CCC(=O)C(O)S", "product": "CCC(=O)[C](O)S + [H]", "bond_dissociation_enthalpy_kcal_per_mol": 82.9}
{"substituent": "carbamoyl", "molecule": "NC(=O)CC(=O)C(O)S", "product": "NC(=O)CC(=O)[C](O)S + [H]", "bond_dissociation_enthalpy_kcal_per_mol": 74.1}
{"substituent": "trifluoromethoxy", "molecule": "O=C(COC(F)(F)F)C(O)S", "product": "O=C(COC(F)(F)F)[C](O)S + [H]", "bond_dissociation_enthalpy_kcal_per_mol": 82.2}
{"substituent": "H", "molecule": "CC(=O)C(O)S", "product": "CC(=O)[C](O)S + [H]", "bond_dissociation_enthalpy_kcal_per_mol": 78.6}
{"substituent": "silyl", "molecule": "O=C(C[SiH3])C(O)S", "product": "O=C(C[SiH3])[C](O)S + [H]", "bond_dissociation_enthalpy_kcal_per_mol": 82.2}

{"substituent": "formyl", "molecule": "O=Cc1cccc(S)n1", "product": "O=Cc1c[c]cc(S)n1 + [H]", "bond_dissociation_enthalpy_kcal_per_mol": 112.5}
{"substituent": "acetyl", "molecule": "CC(=O)c1cccc(S)n1", "product": "CC(=O)c1c[c]cc(S)n1 + [H]", "bond_dissociation_enthalpy_kcal_per_mol": 112.3}
{"substituent": "acetoxy", "molecule": "CC(=O)Oc1cccc(S)n1", "product": "CC(=O)Oc1c[c]cc(S)n1 + [H]", "bond_dissociation_enthalpy_kcal_per_mol": 112.8}
{"substituent": "trifluoromethyl", "molecule": "FC(F)(F)c1cccc(S)n1", "product": "FC(F)(F)c1c[c]cc(S)n1 + [H]", "bond_dissociation_enthalpy_kcal_per_mol": 112.9}
{"substituent": "mercapto", "molecule": "Sc1cccc(S)n1", "product": "Sc1c[c]cc(S)n1 + [H]", "bond_dissociation_enthalpy_kcal_per_mol": 112.4}
{"substituent": "methylthio", "molecule": "CSc1cccc(S)n1", "product": "CSc1c[c]cc(S)n1 + [H]", "bond_dissociation_enthalpy_kcal_per_mol": 112.3}
{"substituent": "ethyl", "molecule": "CCc1cccc(S)n1", "product": "CCc1c[c]cc(S)n1 + [H]", "bond_dissociation_enthalpy_kcal_per_mol": 112.0}
{"substituent": "aminomethyl", "molecule": "NCc1cccc(S)n1", "product": "NCc1c[c]cc(S)n1 + [H]", "bond_dissociation_enthalpy_kcal_per_mol": 111.4}

## Proton affinity

{"substituent": "acetamido", "molecule": "CC(=O)Nc1coc(CN)n1", "product": "CC(=O)Nc1coc(CN)[nH+]1", "proton_affinity_kcal_per_mol": 223.5}
{"substituent": "trifluoromethyl", "molecule": "NCc1nc(C(F)(F)F)co1", "product": "NCc1[nH+]c(C(F)(F)F)co1", "proton_affinity_kcal_per_mol": 211.3}
{"substituent": "carbamoyl", "molecule": "NCc1nc(C(N)=O)co1", "product": "NCc1[nH+]c(C(N)=O)co1", "proton_affinity_kcal_per_mol": 218.0}
{"substituent": "aminomethyl", "molecule": "NCc1coc(CN)n1", "product": "NCc1coc(CN)[nH+]1", "proton_affinity_kcal_per_mol": 228.3}
{"substituent": "H", "molecule": "NCc1ncco1", "product": "NCc1[nH+]cco1", "proton_affinity_kcal_per_mol": 221.9}
{"substituent": "acetoxy", "molecule": "CC(=O)Oc1coc(CN)n1", "product": "CC(=O)Oc1coc(CN)[nH+]1", "proton_affinity_kcal_per_mol": 220.7}
{"substituent": "hydroxy", "molecule": "NCc1nc(O)co1", "product": "NCc1[nH+]c(O)co1", "proton_affinity_kcal_per_mol": 218.4}
{"substituent": "bromo", "molecule": "NCc1nc(Br)co1", "product": "NCc1[nH+]c(Br)co1", "proton_affinity_kcal_per_mol": 217.0}